# Calculated geometry (gas phase, Å, at the energy minimum)

25
C10H12F2O
O 2.209 0.148 -0.885
H -3.502 -0.807 1.901
H 1.094 -0.934 0.483
C -2.168 -0.590 0.213
H 0.963 -1.536 -2.502
C -1.277 1.717 1.491
H 3.637 1.450 -0.293
H -0.950 2.609 2.004
H 2.272 -1.876 -0.456
H -0.052 0.608 -2.154
C -2.726 -0.222 1.432
F -2.803 1.294 3.225
H -1.305 -0.609 -2.372
C -0.542 -0.244 -1.684
H -2.511 -1.489 -0.279
C 0.500 -1.339 -1.534
C -0.731 1.330 0.272
C 3.177 0.534 0.066
H 3.945 -0.236 0.180
C -2.266 0.928 2.047
C 1.563 -1.043 -0.501
H 2.714 0.717 1.040
F -0.126 -2.519 -1.133
H 0.050 1.930 -0.177
C -1.166 0.178 -0.382
SMILES: COC[C@@H](F)Cc1ccc(F)cc1